# Conformers (calculated, gas phase, atoms numbered as in the SMILES, hydrogens last, machine-learned potential, ±0.1 kcal/mol)

## C=C(C)COCOCCOC

| conformer | shape | relative energy (kcal/mol) |
| --- | --- | --- |
| 1 | C1-C2-C4-O5 129°; C2-C4-O5-C6 178°; C4-O5-C6-O7 64°; O5-C6-O7-C8 76°; C6-O7-C8-C9 -76° | 0.00 |
| 2 | C1-C2-C4-O5 -120°; C2-C4-O5-C6 74°; C4-O5-C6-O7 68°; O5-C6-O7-C8 66°; C6-O7-C8-C9 173° | 0.07 |
| 3 | C1-C2-C4-O5 -124°; C2-C4-O5-C6 -174°; C4-O5-C6-O7 68°; O5-C6-O7-C8 67°; C6-O7-C8-C9 172° | 0.42 |
| 4 | C1-C2-C4-O5 -1°; C2-C4-O5-C6 -178°; C4-O5-C6-O7 -67°; O5-C6-O7-C8 -68°; C6-O7-C8-C9 180° | 0.50 |
| 5 | C1-C2-C4-O5 7°; C2-C4-O5-C6 84°; C4-O5-C6-O7 65°; O5-C6-O7-C8 76°; C6-O7-C8-C9 -73° | 1.02 |

## CC(C)(C)n1cccn1

| conformer | shape | relative energy (kcal/mol) |
| --- | --- | --- |
| 1 | C1-C2-N5-C6 0° | 0.00 |
| 2 | C1-C2-N5-C6 -179° | 1.27 |

## C=C/C=N/C[C@H]1CO1

| conformer | shape | relative energy (kcal/mol) |
| --- | --- | --- |
| 1 | C1-C2-C3-N4 -180°; C3-N4-C5-C6 -100°; N4-C5-C6-C7 -15° | 0.00 |
| 2 | C1-C2-C3-N4 180°; C3-N4-C5-C6 113°; N4-C5-C6-C7 -150° | 0.03 |
| 3 | C1-C2-C3-N4 179°; C3-N4-C5-C6 -125°; N4-C5-C6-C7 98° | 0.43 |
| 4 | C1-C2-C3-N4 -179°; C3-N4-C5-C6 120°; N4-C5-C6-C7 91° | 0.64 |
| 5 | C1-C2-C3-N4 7°; C3-N4-C5-C6 -100°; N4-C5-C6-C7 -14° | 2.65 |

## COc1cnsc1NN

| conformer | shape | relative energy (kcal/mol) |
| --- | --- | --- |
| 1 | C1-O2-C3-C4 1°; S6-C7-N8-N9 -26°; C7-N8-N9-H15 -34° | 0.00 |
| 2 | C1-O2-C3-C4 -2°; S6-C7-N8-N9 23°; C7-N8-N9-H15 -149° | 0.20 |
| 3 | C1-O2-C3-C4 1°; S6-C7-N8-N9 129°; C7-N8-N9-H15 80° | 1.53 |